Distorted molecules, calculated positions (Å) and forces (eV/Å, ±0.009). Atoms in the order of the SMILES, hydrogens last

**N#Cc1ccc([C@@H](C#N)Cc2ccco2)cc1**

Energy above the relaxed shape: 2.155 eV

N1: at (3.428, -3.691, 2.257); force (-3.161, 2.580, -1.148)
C2: at (2.510, -2.987, 1.937); force (2.383, -2.487, 0.989)
C3: at (1.331, -2.211, 1.546); force (4.183, -2.383, -5.121)
C4: at (1.084, -2.052, 0.123); force (-0.928, 0.431, 2.293)
C5: at (0.011, -1.233, -0.197); force (3.555, -3.227, -4.399)
C6: at (-0.670, -0.587, 0.696); force (-5.363, 3.998, 4.471)
C7: at (-1.848, 0.324, 0.190); force (1.152, 0.933, 2.217)
C8: at (-2.912, 0.451, 1.204); force (-3.601, -0.011, 3.647)
N9: at (-3.780, 0.516, 2.050); force (3.860, -0.189, -3.742)
C10: at (-1.340, 1.768, -0.136); force (0.633, -0.294, 1.450)
C11: at (-0.329, 1.744, -1.193); force (1.602, 0.323, 0.366)
C12: at (1.006, 2.053, -1.166); force (-0.455, -1.666, -2.948)
C13: at (1.458, 1.634, -2.522); force (1.398, 1.023, -0.806)
C14: at (0.416, 1.211, -3.286); force (-0.692, 1.308, 6.220)
O15: at (-0.720, 1.249, -2.360); force (0.296, -0.416, -2.597)
C16: at (-0.494, -0.676, 2.091); force (5.130, -3.224, -2.878)
C17: at (0.699, -1.510, 2.424); force (-5.434, 3.348, 5.910)
H18: at (1.643, -2.522, -0.645); force (0.473, -0.516, -0.220)
H19: at (-0.216, -1.200, -1.270); force (-0.137, 0.425, 0.499)
H20: at (-2.288, -0.133, -0.628); force (-0.718, -0.699, -1.873)
H21: at (-0.850, 2.175, 0.793); force (-0.548, -0.371, -0.856)
H22: at (-2.146, 2.429, -0.394); force (-0.589, 0.144, -0.108)
H23: at (1.650, 2.353, -0.385); force (0.173, 0.357, 0.662)
H24: at (2.470, 1.781, -3.002); force (-1.203, -0.214, 1.024)
H25: at (0.211, 0.976, -4.248); force (-0.539, -0.795, -2.506)
H26: at (-0.999, -0.228, 2.856); force (-1.489, 1.241, 1.443)
H27: at (0.873, -1.676, 3.552); force (0.017, 0.379, -1.988)

**NC(=O)[C@@H](c1ccccc1)C1CC1**

Energy above the relaxed shape: 1.041 eV

N1: at (-1.203, 2.426, -1.241); force (-0.006, 0.009, 0.008)
C2: at (-1.435, 1.502, -0.264); force (-0.026, 0.029, 0.027)
O3: at (-2.139, 1.735, 0.698); force (0.018, -0.012, -0.012)
C4: at (-0.738, 0.163, -0.472); force (-0.027, -0.004, -0.057)
C5: at (0.659, 0.231, 0.109); force (-0.004, -0.005, 0.022)
C6: at (1.769, -0.085, -0.670); force (-0.003, -0.004, 0.005)
C7: at (3.051, -0.048, -0.127); force (0.027, -0.009, -0.035)
C8: at (3.232, 0.309, 1.203); force (0.018, 0.006, 0.017)
C9: at (2.127, 0.630, 1.987); force (0.003, 0.004, 0.005)
C10: at (0.849, 0.592, 1.445); force (0.013, -0.006, -0.020)
C11: at (-1.547, -0.954, 0.139); force (-0.187, 0.025, 0.135)
C12: at (-1.351, -2.346, -0.378); force (-0.189, -0.124, 0.087)
C13: at (-2.627, -1.599, -0.676); force (-3.308, -1.245, 2.132)
H14: at (-1.481, 3.371, -1.046); force (0.002, -0.007, -0.003)
H15: at (-0.451, 2.284, -1.889); force (0.009, 0.001, -0.010)
H16: at (-0.650, -0.022, -1.547); force (0.002, 0.014, 0.011)
H17: at (1.632, -0.368, -1.706); force (-0.001, -0.005, -0.005)
H18: at (3.904, -0.298, -0.743); force (-0.021, 0.006, 0.015)
H19: at (4.226, 0.341, 1.627); force (-0.016, -0.004, -0.008)
H20: at (2.262, 0.911, 3.021); force (-0.001, 0.001, 0.003)
H21: at (-0.008, 0.851, 2.052); force (-0.016, 0.006, 0.010)
H22: at (-1.741, -0.836, 1.195); force (0.028, -0.008, -0.020)
H23: at (-1.392, -3.163, 0.327); force (0.030, 0.035, -0.013)
H24: at (-0.650, -2.483, -1.189); force (-0.005, -0.020, -0.049)
H25: at (-3.798, -1.998, -0.016); force (3.927, 1.367, -2.285)
H26: at (-2.773, -1.241, -1.684); force (-0.266, -0.051, 0.043)

**COc1ccc(CC(Br)(OC)OC)cc1**

Energy above the relaxed shape: 0.421 eV

C1: at (-1.415, 4.575, -1.185); force (-0.942, -0.229, -0.060)
O2: at (-1.578, 3.739, -0.072); force (0.157, -0.760, 0.820)
C3: at (-0.771, 2.635, 0.034); force (-0.599, -0.181, -0.990)
C4: at (-0.982, 1.783, 1.121); force (-0.526, 2.018, 0.518)
C5: at (-0.167, 0.715, 1.304); force (0.212, -2.292, 0.406)
C6: at (0.747, 0.288, 0.315); force (-0.202, 0.824, 0.839)
C7: at (1.610, -0.937, 0.495); force (-1.512, -0.049, -0.041)
C8: at (0.803, -2.243, 0.581); force (0.352, 0.436, -1.510)
Br9: at (2.229, -3.731, 0.516); force (0.149, -0.180, -0.089)
O10: at (-0.098, -2.468, -0.438); force (-0.427, -0.064, 1.711)
C11: at (0.324, -2.324, -1.731); force (2.432, -1.214, -1.221)
O12: at (0.188, -2.324, 1.743); force (-0.328, 0.587, 1.218)
C13: at (-0.718, -3.378, 1.928); force (-0.366, -1.343, 1.417)
C14: at (0.905, 1.135, -0.780); force (0.596, -1.715, 0.076)
C15: at (0.128, 2.247, -0.962); force (-0.275, 1.845, -0.396)
H16: at (-2.148, 5.367, -1.044); force (0.191, 0.036, -0.094)
H17: at (-1.651, 4.039, -2.106); force (0.104, 0.049, -0.093)
H18: at (-0.425, 4.967, -1.212); force (0.777, 0.427, -0.187)
H19: at (-1.707, 2.114, 1.877); force (0.341, -0.354, -0.358)
H20: at (-0.325, 0.070, 2.188); force (0.197, 0.479, -0.551)
H21: at (2.269, -0.983, -0.327); force (0.864, -0.267, -0.827)
H22: at (2.175, -0.907, 1.394); force (0.551, 0.139, 0.742)
H23: at (-0.440, -2.692, -2.371); force (-0.742, -0.154, -0.433)
H24: at (1.248, -2.958, -1.929); force (-0.971, 0.582, 0.276)
H25: at (0.588, -1.323, -1.995); force (-0.063, 0.822, -0.068)
H26: at (-0.985, -3.421, 3.016); force (0.477, 0.277, -0.946)
H27: at (-1.645, -3.237, 1.391); force (0.022, 0.025, -0.405)
H28: at (-0.228, -4.340, 1.680); force (-0.384, 0.491, -0.089)
H29: at (1.646, 0.829, -1.508); force (-0.072, 0.268, -0.225)
H30: at (0.266, 2.886, -1.849); force (-0.013, -0.502, 0.562)

**NC[C@@H]1C(=O)NC(=O)[C@H]1Oc1ccccc1**

Energy above the relaxed shape: 1.614 eV

N1: at (-2.748, 1.714, 0.161); force (-0.702, 1.421, 0.493)
C2: at (-2.790, 0.310, -0.264); force (-3.239, 1.050, 2.799)
C3: at (-2.011, -0.527, 0.677); force (2.711, 2.931, 0.968)
C4: at (-2.355, -0.296, 2.106); force (0.027, -0.531, 1.358)
O5: at (-3.437, -0.123, 2.599); force (-0.341, 0.174, -0.133)
N6: at (-1.180, -0.366, 2.894); force (-1.824, 0.060, -4.569)
C7: at (-0.068, -0.372, 2.143); force (5.433, -1.158, 2.716)
O8: at (1.106, -0.508, 2.652); force (-3.981, 0.669, -2.218)
C9: at (-0.449, -0.247, 0.705); force (-0.852, 1.357, -1.168)
O10: at (0.225, -1.122, -0.170); force (0.225, 0.505, -0.071)
C11: at (1.359, -0.651, -0.802); force (1.593, 1.954, -0.481)
C12: at (2.168, 0.480, -0.320); force (-1.945, -3.083, -0.572)
C13: at (3.324, 0.802, -0.992); force (-2.344, -1.273, -1.003)
C14: at (3.623, 0.222, -2.188); force (2.153, -2.924, -1.979)
C15: at (2.938, -0.959, -2.652); force (-1.097, 1.352, -0.194)
C16: at (1.721, -1.277, -2.028); force (0.161, 0.011, 1.651)
H17: at (-3.043, 2.368, -0.585); force (0.316, -0.830, 0.618)
H18: at (-3.351, 1.956, 0.991); force (0.802, -0.826, -1.280)
H19: at (-3.860, -0.073, -0.263); force (1.200, 0.203, -0.340)
H20: at (-2.369, 0.271, -1.185); force (1.040, -0.341, -2.933)
H21: at (-2.078, -1.499, 0.429); force (-0.530, -3.558, -0.595)
H22: at (-1.276, -0.286, 3.825); force (0.175, 0.278, 3.856)
H23: at (-0.314, 0.847, 0.427); force (-0.003, -1.154, 0.121)
H24: at (1.917, 0.904, 0.617); force (-0.055, 0.405, 0.691)
H25: at (3.905, 1.547, -0.649); force (1.905, 2.421, 1.203)
H26: at (4.627, 0.416, -2.655); force (-1.267, 0.116, 0.379)
H27: at (3.163, -1.523, -3.588); force (0.236, 0.811, 0.952)
H28: at (1.075, -2.095, -2.325); force (0.205, -0.036, -0.269)

**C/N=C(/CSC)OC(F)(F)F**

Energy above the relaxed shape: 1.039 eV

C1: at (-0.005, -0.990, 2.265); force (1.508, 0.278, 3.615)
N2: at (-0.057, -1.059, 0.911); force (-0.763, -0.754, -4.970)
C3: at (-0.418, -0.112, 0.137); force (0.527, -1.145, 3.810)
C4: at (-0.501, -0.188, -1.312); force (-1.075, -1.911, -1.688)
S5: at (0.980, 0.424, -2.074); force (0.180, 1.764, -0.996)
C6: at (2.179, -0.789, -1.622); force (0.599, 0.780, 0.908)
O7: at (-0.641, 1.104, 0.841); force (-0.270, -1.240, -1.301)
C8: at (-1.547, 1.898, 0.294); force (-2.002, 1.452, 4.624)
F9: at (-2.765, 1.360, 0.022); force (0.774, -0.244, 0.786)
F10: at (-1.201, 2.498, -0.728); force (1.656, 1.893, -4.347)
F11: at (-1.690, 2.890, 1.258); force (-0.738, -0.998, -0.643)
H12: at (0.909, -0.388, 2.516); force (-0.476, -0.728, 0.275)
H13: at (-0.797, -0.425, 2.710); force (-0.750, 0.401, 0.225)
H14: at (0.025, -1.990, 2.802); force (0.201, 1.098, -1.011)
H15: at (-1.407, 0.312, -1.755); force (1.131, -0.316, 0.475)
H16: at (-0.581, -1.289, -1.614); force (-0.068, 1.393, 0.712)
H17: at (1.908, -1.691, -2.075); force (-0.062, -1.499, -0.678)
H18: at (3.172, -0.442, -1.958); force (-0.586, -0.142, 0.103)
H19: at (2.172, -0.911, -0.543); force (0.214, -0.082, 0.102)

**CC(=O)C(=O)Cc1ccccc1**

Energy above the relaxed shape: 2.111 eV

C1: at (-0.147, 1.773, 2.963); force (-3.251, -1.040, -6.161)
C2: at (0.605, 1.496, 1.613); force (5.307, -0.928, 5.600)
O3: at (1.831, 1.100, 1.641); force (-4.059, 1.011, -0.502)
C4: at (0.011, 1.895, 0.423); force (-3.461, -0.402, -6.055)
O5: at (-1.073, 2.499, 0.362); force (2.094, -0.585, 0.621)
C6: at (0.606, 1.206, -0.957); force (-0.317, 7.614, 1.055)
C7: at (0.248, -0.109, -1.098); force (-1.752, -3.056, -0.258)
C8: at (-1.026, -0.461, -1.527); force (-2.601, 1.151, -1.533)
C9: at (-1.396, -1.762, -1.664); force (-0.391, -2.445, 0.140)
C10: at (-0.470, -2.801, -1.276); force (-4.299, 0.373, -1.838)
C11: at (0.711, -2.470, -0.825); force (3.418, 0.298, 1.636)
C12: at (1.065, -1.110, -0.719); force (1.313, -1.792, 0.393)
H13: at (0.488, 1.532, 3.661); force (3.143, -1.059, 4.035)
H14: at (-1.045, 1.067, 2.915); force (0.945, 1.280, 0.443)
H15: at (-0.418, 2.806, 2.874); force (-0.490, 0.394, 0.495)
H16: at (1.639, 1.443, -0.928); force (1.171, -0.388, 0.033)
H17: at (0.197, 1.917, -1.742); force (0.157, -1.059, 0.751)
H18: at (-1.818, 0.282, -1.883); force (1.521, -0.627, 0.742)
H19: at (-2.407, -2.096, -2.035); force (1.261, 0.733, 0.427)
H20: at (-0.803, -3.810, -1.399); force (0.042, -0.469, 0.074)
H21: at (1.400, -3.267, -0.484); force (-0.271, 0.763, -0.284)
H22: at (2.031, -0.879, -0.331); force (0.522, 0.231, 0.189)